Enthalpies of isomers, computed (gas phase, 298.15 K)

C2H5BN2O4 (±0.19 kcal/mol):

{"isomer": "O=[N+]([O-])/C=N\\CB(O)O", "delta_h_relative_to_the_lowest_isomer_listed_kcal_per_mol": 1.6}
{"isomer": "O=[N+]([O-])/C=N/CB(O)O", "delta_h_relative_to_the_lowest_isomer_listed_kcal_per_mol": 0.0}

C8H15NO2 (±0.2 kcal/mol):

{"isomer": "C#CCC[C@H](O)[C@@H](O)N(C)C", "delta_h_relative_to_the_lowest_isomer_listed_kcal_per_mol": 0.0}
{"isomer": "C#CCC[C@H](O)[C@H](O)N(C)C", "delta_h_relative_to_the_lowest_isomer_listed_kcal_per_mol": 0.1}

C12H12O2S (±0.2 kcal/mol):

{"isomer": "C#CC/C=C\\c1cccc(S(C)(=O)=O)c1", "delta_h_relative_to_the_lowest_isomer_listed_kcal_per_mol": 2.1}
{"isomer": "C#CC/C=C/c1cccc(S(C)(=O)=O)c1", "delta_h_relative_to_the_lowest_isomer_listed_kcal_per_mol": 0.0}

C8H8O3 (±0.2 kcal/mol):

{"isomer": "C=C/C=C(/C=O)C(=O)[C@H]1CO1", "delta_h_relative_to_the_lowest_isomer_listed_kcal_per_mol": 0.0}
{"isomer": "C=C/C=C(\\C=O)C(=O)[C@H]1CO1", "delta_h_relative_to_the_lowest_isomer_listed_kcal_per_mol": 1.1}

C11H12O2 (±0.2 kcal/mol):

{"isomer": "O=C[C@H](C[C@@H]1CO1)c1ccccc1", "delta_h_relative_to_the_lowest_isomer_listed_kcal_per_mol": 0.3}
{"isomer": "O=C[C@H](C[C@H]1CO1)c1ccccc1", "delta_h_relative_to_the_lowest_isomer_listed_kcal_per_mol": 0.0}

C7H12F3OP (±0.5 kcal/mol):

{"isomer": "CP(C)[C@H]1CC[C@@H]1OC(F)(F)F", "delta_h_relative_to_the_lowest_isomer_listed_kcal_per_mol": 11.4}
{"isomer": "CP(C)[C@H](CC=O)CC(F)(F)F", "delta_h_relative_to_the_lowest_isomer_listed_kcal_per_mol": 0.0}

C6H10N2O4 (±0.2 kcal/mol):

{"isomer": "O=C(O)[C@H]1CCC[C@@H]1N[N+](=O)[O-]", "delta_h_relative_to_the_lowest_isomer_listed_kcal_per_mol": 0.6}
{"isomer": "O=C(O)[C@H]1CCC[C@H]1N[N+](=O)[O-]", "delta_h_relative_to_the_lowest_isomer_listed_kcal_per_mol": 0.0}

C10H17N2OP (±0.6 kcal/mol):

{"isomer": "CP(C)[C@H](CO)c1cccc(NN)c1", "delta_h_relative_to_the_lowest_isomer_listed_kcal_per_mol": 33.3}
{"isomer": "CP(C)C[C@](N)(O)c1ccc(N)cc1", "delta_h_relative_to_the_lowest_isomer_listed_kcal_per_mol": 0.0}
{"isomer": "CP(C)[C@](N)(O)Cc1ccc(N)cc1", "delta_h_relative_to_the_lowest_isomer_listed_kcal_per_mol": 3.9}